Deprotonation enthalpies of NCc1cncc(F)c1, computed (isolated molecules, 298.15 K, ±0.02 eV):

ion formed	atom	deprotonation enthalpy (eV)
[NH-]Cc1cncc(F)c1	N	16.636